# Computed conformers (isolated molecules, atoms numbered as in the SMILES, hydrogens last, ±0.004 eV)

## O=C(O)/C(=N/O)c1ccccc1

conformer: shape | ΔE (eV)
- 1: O1-C2-O3-H13 -180°; O1-C2-C4-N5 179°; C4-N5-O6-H14 -177°; C2-C4-C7-C8 135°; hydrogen bond O3-H···N5 1.97 Å | 0.000
- 2: O1-C2-O3-H13 1°; O1-C2-C4-N5 -179°; C4-N5-O6-H14 178°; C2-C4-C7-C8 -130° | 0.082

## O=C(O)/C(=N\O)c1ccccc1

- 1: O1-C2-O3-H13 -2°; O1-C2-C4-N5 97°; C4-N5-O6-H14 -179°; C2-C4-C7-C8 6° | 0.000
- 2: O1-C2-O3-H13 169°; O1-C2-C4-N5 -157°; C4-N5-O6-H14 -175°; C2-C4-C7-C8 34°; hydrogen bond O3-H···O6 1.76 Å | 0.042
- 3: O1-C2-O3-H13 -163°; O1-C2-C4-N5 135°; C4-N5-O6-H14 -179°; C2-C4-C7-C8 6°; hydrogen bond O3-H···O6 1.95 Å | 0.075

## CN[C@H](C)[C@H]1S[C@]23CCC[C@H]2CC[C@H]3N1C(F)(F)F

- 1: C1-N2-C3-C4 -73°; N2-C3-C5-S6 57°; C14-N15-C16-F17 -56° | 0.000
- 2: C1-N2-C3-C4 -174°; N2-C3-C5-S6 55°; C14-N15-C16-F17 64° | 0.010
- 3: C1-N2-C3-C4 -150°; N2-C3-C5-S6 62°; C14-N15-C16-F17 64° | 0.040
- 4: C1-N2-C3-C4 -73°; N2-C3-C5-S6 57°; C14-N15-C16-F17 -58° | 0.070
- 5: C1-N2-C3-C4 -173°; N2-C3-C5-S6 55°; C14-N15-C16-F17 -58° | 0.076

## CN[C@H](C)[C@H]1S[C@]23CCC[C@@H]2CC[C@H]3N1C(F)(F)F

- 1: C1-N2-C3-C4 -70°; N2-C3-C5-S6 58°; C14-N15-C16-F17 -55° | 0.000
- 2: C1-N2-C3-C4 -172°; N2-C3-C5-S6 56°; C14-N15-C16-F17 -175° | 0.003
- 3: C1-N2-C3-C4 -151°; N2-C3-C5-S6 61°; C14-N15-C16-F17 65° | 0.035
- 4: C1-N2-C3-C4 -61°; N2-C3-C5-S6 61°; C14-N15-C16-F17 -55° | 0.071
- 5: C1-N2-C3-C4 53°; N2-C3-C5-S6 179°; C14-N15-C16-F17 -54° | 0.079

## CN[C@H](C)[C@H]1S[C@@]23CCC[C@H]2CC[C@H]3N1C(F)(F)F

- 1: C1-N2-C3-C4 51°; N2-C3-C5-S6 -175°; C14-N15-C16-F17 56° | 0.000
- 2: C1-N2-C3-C4 -166°; N2-C3-C5-S6 53°; C14-N15-C16-F17 -180° | 0.019
- 3: C1-N2-C3-C4 -71°; N2-C3-C5-S6 61°; C14-N15-C16-F17 179° | 0.043
- 4: C1-N2-C3-C4 -70°; N2-C3-C5-S6 -176°; C14-N15-C16-F17 -64° | 0.096
- 5: C1-N2-C3-C4 -73°; N2-C3-C5-S6 -76°; C14-N15-C16-F17 -59° | 0.098

## C[C@H]1[C@H](CCC[C@H]2C[C@H](N)CCC[C@@H]3CCC[C@@H]32)[C@H]1NN

- 1: C2-C3-C4-C5 -154°; C3-C4-C5-C6 176°; C4-C5-C6-C7 66°; C5-C6-C7-C8 66°; C8-C9-N10-H37 -178° | 0.000
- 2: C2-C3-C4-C5 80°; C3-C4-C5-C6 179°; C4-C5-C6-C7 171°; C5-C6-C7-C8 -70°; C8-C9-N10-H37 -176° | 0.048
- 3: C2-C3-C4-C5 75°; C3-C4-C5-C6 56°; C4-C5-C6-C7 66°; C5-C6-C7-C8 71°; C8-C9-N10-H37 -68° | 0.048
- 4: C2-C3-C4-C5 79°; C3-C4-C5-C6 -177°; C4-C5-C6-C7 68°; C5-C6-C7-C8 70°; C8-C9-N10-H37 166° | 0.152
- 5: C2-C3-C4-C5 -156°; C3-C4-C5-C6 174°; C4-C5-C6-C7 62°; C5-C6-C7-C8 130°; C8-C9-N10-H37 53° | 0.194